Enthalpies of isomers, computed (isolated molecules, 298.15 K)

C3H3NOS (±1.2 kJ/mol)

isomer: enthalpy above the lowest of these (kJ/mol)
Sc1ccon1: 149
N#CCC(=O)S: 22
Oc1cscn1: 5
Oc1cncs1: 44
Oc1ccsn1: 0

C8H10BNO3 (±1 kJ/mol)

O/N=C(/CB(O)O)c1ccccc1: 19
O/N=C(\CB(O)O)c1ccccc1: 0

C9H7FN2 (±2 kJ/mol)

Fc1ccc(-c2cnc[nH]2)cc1: 2
Fc1c[nH]c(-c2ccccc2)n1: 0